# Heats of reaction, computed (isolated molecules, 298.15 K, ±1.7 to 3 kJ/mol)

reaction: type | heat of reaction (kJ/mol) | Gibbs energy of reaction (kJ/mol)
CC(=O)CNS(=O)(=O)CC(C)(C)C + ClCl ⇌ CC(=O)CNS(=O)(=O)C(Cl)C(C)(C)C + Cl: chlorination of a saturated carbon | -109.0 | -105.1
CC(=O)CNS(=O)(=O)CC(C)(C)C + [H][H] ⇌ CC(O)CNS(=O)(=O)CC(C)(C)C: hydrogenation of the C=O bond | -64.3 | -25.4
CC(=O)CNS(=O)(=O)CC(C)(C)C + CN ⇌ CN=C(C)CNS(=O)(=O)CC(C)(C)C + O: imine formation with methylamine | -7.8 | -1.8
CC(=O)CNS(=O)(=O)CC(C)(C)C + C ⇌ CC + CC(C)(C)CS(=O)(=O)NCC=O: exchange of groups with methane | 45.2 | 43.6
CC(=O)CNS(=O)(=O)CC(C)(C)C + CO ⇌ COC(C)(O)CNS(=O)(=O)CC(C)(C)C: addition of methanol to the carbonyl group | -49.1 | 11.8
CC(=O)CNS(=O)(=O)CC(C)(C)C + O ⇌ CC(C)(C)CS(=O)(=O)NCC(C)(O)O: hydration of the carbonyl group | -35.8 | 18.1
CC(=O)CNS(=O)(=O)CC(C)(C)C + ClCl ⇌ CC(C)(C)CS(=O)(=O)NCC(=O)CCl + Cl: chlorination of a saturated carbon | -99.4 | -94.7
CC(=O)CNS(=O)(=O)CC(C)(C)C + NO ⇌ CC(CNS(=O)(=O)CC(C)(C)C)=NO + O: oxime formation | -43.5 | -32.2
CC(C)(C)c1cscc1Cl + ClCl ⇌ CC(C)(C)c1c(Cl)csc1Cl + Cl: chlorination of the aromatic ring | -85.0 | -82.6
CC(C)(C)c1cscc1Cl + O[N+](=O)[O-] ⇌ CC(C)(C)c1csc([N+](=O)[O-])c1Cl + O: nitration of the aromatic ring with nitric acid | -93.2 | -87.4
CC(C)(C)c1cscc1Cl + C ⇌ CC(C)C + Cc1cscc1Cl: exchange of groups with methane | 9.4 | -1.6
CC(C)(C)c1cscc1Cl + ClCl ⇌ CC(C)(CCl)c1cscc1Cl + Cl: chlorination of a saturated carbon | -119.8 | -117.2
CC(C)(C)c1cscc1Cl + C ⇌ CC + CC(C)c1cscc1Cl: exchange of groups with methane | 16.6 | 8.8
CC(C)(C)c1cscc1Cl + ClCl ⇌ CC(C)(C)c1csc(Cl)c1Cl + Cl: chlorination of the aromatic ring | -104.1 | -102.2
CC(C)(C)c1cscc1Cl + O[N+](=O)[O-] ⇌ CC(C)(C)c1c(Cl)csc1[N+](=O)[O-] + O: nitration of the aromatic ring with nitric acid | -69.6 | -64.7
NCN=CF + ClCl ⇌ NC(Cl)N=CF + Cl: chlorination of a saturated carbon | -135.4 | -131.6
NCN=CF + [H][H] ⇌ NCNCF: hydrogenation of the C=N bond | -94.7 | -56.4